Tautomers (calculated, gas phase, 298.15 K, machine-learned potential, ±3 kJ/mol)

tautomer A: tautomer B, ΔH (A to B) (kJ/mol), ΔG (A to B) (kJ/mol)
C=C(O)N1CCC(=C(O)OC)C=C1O: COC(=O)C1CCN(C(C)=O)C(=O)C1, -265, -262
C=C(O)N1CCC(=C(O)OC)CC1=O: COC(=O)C1CCN(C(C)=O)C(=O)C1, -183, -183
COC(=O)C1C=C(O)N(C(C)=O)CC1: COC(=O)C1CCN(C(C)=O)C(=O)C1, -57, -60
C=C(O)N1CCC(C(=O)OC)C=C1O: COC(=O)C1CCN(C(C)=O)C(=O)C1, -168, -170
COC(O)=C1CCN(C(F)(F)F)C(=O)C1: COC(=O)C1CCN(C(F)(F)F)C(=O)C1, -112, -111
COC(O)=C1C=C(O)N(C(F)(F)F)CC1: COC(=O)C1CCN(C(F)(F)F)C(=O)C1, -174, -172
COC(=O)C1C=C(O)N(C(F)(F)F)CC1: COC(=O)C1CCN(C(F)(F)F)C(=O)C1, -77, -78
COC(=O)C1CCN(C(=N)O)C(=O)C1: COC(=O)C1CCN(C(N)=O)C(=O)C1, -81, -82
COC(O)=C1C=C(O)N(C(N)=O)CC1: COC(=O)C1CCN(C(N)=O)C(=O)C1, -179, -178
COC(O)=C1C=C(O)N(C(=N)O)CC1: COC(=O)C1CCN(C(N)=O)C(=O)C1, -247, -243
COC(=O)C1C=C(O)N(C(N)=O)CC1: COC(=O)C1CCN(C(N)=O)C(=O)C1, -80, -82
COC(=O)C1C=C(O)N(CN)CC1: COC(=O)C1CCN(CN)C(=O)C1, -93, -97
COC(O)=C1C=C(O)N(CN)CC1: COC(=O)C1CCN(CN)C(=O)C1, -186, -187
COC(O)=C1CCN(CN)C(=O)C1: COC(=O)C1CCN(CN)C(=O)C1, -114, -112
COC(O)=C1C=C(O)N(Cl)CC1: COC(=O)C1CCN(Cl)C(=O)C1, -165, -164
COC(O)=C1CCN(Cl)C(=O)C1: COC(=O)C1CCN(Cl)C(=O)C1, -111, -109
COC(=O)C1C=C(O)N(Cl)CC1: COC(=O)C1CCN(Cl)C(=O)C1, -75, -76
COC(=O)C1C=C(O)N(N)CC1: COC(=O)C1CCN(N)C(=O)C1, -83, -88
COC(O)=C1CCN(N)C(=O)C1: COC(=O)C1CCN(N)C(=O)C1, -113, -111
COC(O)=C1C=C(O)N(N)CC1: COC(=O)C1CCN(N)C(=O)C1, -182, -184
C=C(O)NN1CCC(=C(O)OC)CC1=O: COC(=O)C1CCN(NC(C)=O)C(=O)C1, -207, -207
COC(O)=C1C=C(O)N(N=C(C)O)CC1: COC(=O)C1CCN(NC(C)=O)C(=O)C1, -207, -207
COC(O)=C1CCN(N=C(C)O)C(=O)C1: COC(=O)C1CCN(NC(C)=O)C(=O)C1, -137, -137
C=C(O)NN1CCC(C(=O)OC)C=C1O: COC(=O)C1CCN(NC(C)=O)C(=O)C1, -180, -182
COC(O)=C1C=C(O)N(O)CC1: COC(=O)C1CCN(O)C(=O)C1, -186, -185
COC(=O)C1C=C(O)N(O)CC1: COC(=O)C1CCN(O)C(=O)C1, -90, -91
COC(O)=C1CCN(O)C(=O)C1: COC(=O)C1CCN(O)C(=O)C1, -111, -110
C=C(O)ON1CCC(=C(O)OC)C=C1O: COC(=O)C1CCN(OC(C)=O)C(=O)C1, -274, -274
C=C(O)ON1CCC(C(=O)OC)C=C1O: COC(=O)C1CCN(OC(C)=O)C(=O)C1, -183, -185
COC(=O)C1C=C(O)N(OC(C)=O)CC1: COC(=O)C1CCN(OC(C)=O)C(=O)C1, -69, -70
C=C(O)ON1CCC(C(=O)OC)CC1=O: COC(=O)C1CCN(OC(C)=O)C(=O)C1, -96, -98
COC(=O)C1C=C(O)N(S(C)(=O)=O)CC1: COC(=O)C1CCN(S(C)(=O)=O)C(=O)C1, -63, -62
COC(O)=C1CCN(S(C)(=O)=O)C(=O)C1: COC(=O)C1CCN(S(C)(=O)=O)C(=O)C1, -115, -111
COC(O)=C1C=C(O)N(S(C)(=O)=O)CC1: COC(=O)C1CCN(S(C)(=O)=O)C(=O)C1, -162, -160
COC(O)=C1CCN(S)C(=O)C1: COC(=O)C1CCN(S)C(=O)C1, -113, -111
COC(=O)C1C=C(O)N(S)CC1: COC(=O)C1CCN(S)C(=O)C1, -77, -80
COC(O)=C1C=C(O)N(S)CC1: COC(=O)C1CCN(S)C(=O)C1, -169, -170
COC(=O)N1CCC(C#N)C=C1O: COC(=O)N1CCC(C#N)CC1=O, -40, -43